**Geometry (calculated, gas phase, Å, at the energy minimum)**

27
C9H17Br
H 0.576 -1.117 -0.599
H 0.976 3.029 -2.828
H 1.196 2.026 -4.331
H -0.148 -2.787 0.721
Br 2.691 1.002 -0.610
H 0.404 1.921 -0.686
H 0.959 -0.051 -2.971
H 0.173 -0.727 3.873
C -0.823 -0.729 3.425
C -0.612 1.506 -3.139
C 0.091 -0.023 1.209
H -0.745 -3.208 2.322
C 0.747 2.114 -3.355
H -1.431 -1.454 3.965
H -1.258 0.259 3.574
H 1.117 -0.048 1.586
C 0.613 0.874 -2.529
H -1.085 0.999 -3.965
H -1.289 2.020 -2.472
H 0.865 -2.513 2.138
H -0.935 -0.222 -0.667
H -1.748 -1.064 1.528
H -0.304 0.969 1.453
C -0.735 -1.076 1.944
C -0.160 -2.477 1.765
C 0.767 0.958 -1.046
C 0.098 -0.182 -0.304
SMILES: CC(C)CC[C@@H](Br)C1CC1

28
C8H18BrN
C 0.803 1.893 1.839
C -2.543 -0.701 -1.399
H -1.069 1.180 -0.602
H -0.523 0.251 1.473
Br -0.673 1.526 -3.048
N -1.098 -0.741 -1.264
H 2.009 -0.249 3.090
H -0.600 -1.459 -3.187
C 1.299 -0.149 0.426
H 0.565 -1.845 -1.905
H 2.374 -0.054 0.609
H -2.950 -1.689 -1.191
C -0.491 -1.733 -2.132
H -0.980 -2.690 -1.961
H 1.546 0.062 -1.711
C 0.548 0.404 1.638
H 0.392 -0.030 3.759
H 0.752 -1.441 2.762
H -2.842 -0.394 -2.407
H -2.956 0.006 -0.683
H 0.290 2.256 2.730
H 0.459 2.490 0.994
C -0.494 0.510 -1.231
C 0.984 0.533 -0.906
H 1.297 1.575 -0.890
H 1.871 2.081 1.968
C 0.944 -0.376 2.885
H 1.085 -1.217 0.344
SMILES: CC(C)CC[C@@H](Br)N(C)C

31
C12H17BrO
H -0.983 -1.743 2.356
C -1.253 -0.134 1.002
C -1.033 -2.476 -1.652
C 0.207 -1.950 -0.939
H -1.055 4.364 -0.908
H 2.358 -2.235 -1.005
H 0.281 -0.872 -1.117
H -0.939 -2.354 -2.730
H -1.482 0.077 -0.040
O -0.124 0.538 1.421
H -1.942 -1.961 -1.339
H 1.564 -2.389 -2.574
H 1.173 5.284 -0.352
H 2.048 1.708 1.861
C -1.077 -1.607 1.279
H 1.421 -3.682 -1.382
H -1.166 -3.540 -1.447
C 0.883 4.308 0.007
C 0.148 -2.186 0.571
C 1.462 -2.598 -1.509
C -0.365 3.789 -0.307
C 1.386 2.306 1.252
H 2.730 3.952 1.047
Br -2.866 0.506 1.966
C 0.133 1.794 0.924
H 0.167 -3.264 0.756
C 1.757 3.559 0.793
C -0.755 2.531 0.150
H 1.048 -1.771 1.027
H -1.988 -2.117 0.968
H -1.742 2.162 -0.080
SMILES: CC(C)CC[C@@H](Br)Oc1ccccc1

17
C5H9BrO2
H -1.169 0.875 0.909
H 0.312 -1.878 0.874
H 0.063 0.774 -3.289
H -0.493 -0.866 -2.914
C -0.101 0.861 0.709
Br 0.436 2.741 0.729
O 1.178 -0.120 -1.079
H -1.684 0.399 -3.333
H 0.560 0.573 2.706
C 0.150 0.376 -0.702
H -0.886 -1.395 2.081
O -0.924 0.569 -1.475
C -0.739 0.190 -2.846
C 0.674 0.076 1.743
H 1.729 0.099 1.477
C 0.173 -1.362 1.823
H 0.720 -1.913 2.585
SMILES: CC[C@@H](Br)C(=O)OC

19
C6H11BrO
C 0.249 -1.699 0.001
C -0.718 1.297 -0.362
C -0.679 2.492 -1.300
O 0.175 -1.637 -1.206
H -0.139 2.242 -2.214
H 0.886 -3.212 1.374
H -0.107 -0.404 1.673
H -0.165 -3.794 0.057
C 0.652 0.795 0.049
H -1.216 0.462 -0.860
C 0.020 -2.983 0.754
H -1.686 2.797 -1.578
H -0.182 3.341 -0.834
C 0.604 -0.491 0.848
H 1.574 -0.697 1.307
H -1.290 1.532 0.539
Br 1.559 2.150 1.147
H 1.296 0.678 -0.818
H -0.833 -2.868 1.424
SMILES: CC[C@@H](Br)CC(C)=O